## (AlF3)2 clusters (machine-learned potential, ±0.05 eV), computed

| isomer | shape | neighbours per atom | relative energy (eV) |
| --- | --- | --- | --- |
| A | compact | 2.0 | 0.0 |
| B | long | 2.0 | 6.9 |

Isomer A (Å):
atom,x,y,z
Al,-1.399,-0.887,-0.306
F,-2.902,-0.868,0.297
F,1.594,1.361,-0.715
Al,0.091,1.381,-0.110
F,-0.731,-2.181,-1.018
F,-0.248,-0.108,0.816
F,-1.060,0.602,-1.232
F,-0.575,2.674,0.603

Neighbours:
Al: 2 with 4 F
F: 4 with 1 Al, 2 with 2 Al

Isomer B (Å):
F (0.42, 0.47, -0.26); F (-2.11, 2.27, -1.83); F (-1.87, 0.39, -0.03); F (-0.63, 2.90, 0.42); F (-0.70, -2.00, -0.77); Al (-0.84, 1.70, -0.67); Al (-0.60, -0.86, 0.41); F (-0.31, 1.90, -2.32)

Neighbours:
Al: 1 with 5 F, 1 with 3 F
F: 4 with 1 Al, 2 with 2 Al

## (CsCl)4 clusters (±0.05 eV)

| isomer | shape | neighbours per atom | relative energy (eV) |
| --- | --- | --- | --- |
| A | round | 3.0 | 0.0 |
| B | long | 2.5 | 0.8 |
| C | compact | 2.8 | 0.9 |
| D | flattened | 2.5 | 1.1 |

Isomer A (Å):
8
Cs4Cl4
Cs     -1.113     -0.913      4.723
Cl     -0.118      0.482      1.964
Cs     -0.223      3.129      6.931
Cl     -2.745      1.820      5.361
Cl      0.733      4.353      4.080
Cs     -1.866      3.159      2.537
Cl      1.452      0.451      6.175
Cs      2.519      1.731      3.388

Neighbours:
Cl: 4 with 3 Cs
Cs: 4 with 3 Cl

Isomer B (Å):
Cl -4.449 1.953 -0.430
Cl -2.351 -1.470 1.379
Cs 0.794 -1.938 2.238
Cl 3.498 -1.079 3.742
Cs -5.175 -0.078 1.772
Cl 1.531 0.537 0.154
Cs 4.142 1.238 1.811
Cs -1.542 0.723 -0.983

Neighbours:
Cl: 2 with 2 Cs, 2 with 3 Cs
Cs: 2 with 3 Cl, 2 with 2 Cl

Isomer C (Å):
atom,x,y,z
Cs,1.057,1.897,-0.969
Cl,2.870,0.248,0.910
Cs,-1.845,2.853,3.518
Cl,0.709,1.425,4.501
Cs,0.181,-1.182,2.371
Cl,2.219,-2.828,4.165
Cs,3.656,-0.039,4.113
Cl,-1.597,1.412,0.709

Neighbours:
Cl: 3 with 3 Cs, 1 with 2 Cs
Cs: 2 with 2 Cl, 1 with 4 Cl, 1 with 3 Cl

## (KBr)3 clusters (±0.05 eV)

isomer,shape,neighbours per atom,relative energy (eV)
A,flat,2.3,0.0
B,long,2.7,0.0
C,flat,2.0,0.1
D,flat,2.0,0.1

Isomer A (Å):
Br -0.838 0.567 -0.613
Br 3.221 -0.443 1.128
K -1.516 3.072 -2.202
K 2.175 1.944 -0.508
K 0.507 -1.615 1.028
Br 1.149 4.353 -2.127

Neighbours:
Br: 2 with 2 K, 1 with 3 K
K: 2 with 2 Br, 1 with 3 Br

Isomer B (Å):
K 1.213 -4.177 0.325
Br -1.951 -3.578 0.579
K -1.485 -0.817 -0.491
K -1.148 -4.796 -2.296
Br 0.942 -6.706 -1.280
Br 0.667 -2.134 -2.112

Neighbours:
Br: 2 with 3 K, 1 with 2 K
K: 2 with 3 Br, 1 with 2 Br

Isomer C (Å):
Br (1.73, -2.35, -6.16); Br (3.10, -2.55, -0.92); Br (-1.60, -0.34, -2.38); K (0.49, -1.16, -0.38); K (-0.79, -1.00, -5.20); K (3.54, -3.06, -3.86)

Neighbours:
Br: 3 with 2 K
K: 3 with 2 Br

## (TlCl)3 clusters (±0.5 kcal/mol)

| isomer | shape | neighbours per atom | relative energy (kcal/mol) |
| --- | --- | --- | --- |
| A | compact | 2.7 | 0 |
| B | compact | 2.0 | 4 |
| C | flat | 2.0 | 8 |
| D | flat | 1.7 | 25 |

Isomer A (Å):
atom,x,y,z
Cl,-2.276,-0.177,-1.522
Tl,2.548,-2.010,0.517
Tl,-0.259,0.894,-0.044
Cl,-0.099,-1.827,1.222
Cl,1.536,-0.823,-1.741
Tl,-0.922,-2.538,-1.580

Neighbours:
Cl: 2 with 3 Tl, 1 with 2 Tl
Tl: 2 with 3 Cl, 1 with 2 Cl

Isomer B (Å):
atom,x,y,z
Cl,-0.630,1.819,0.199
Tl,1.693,3.436,0.324
Cl,2.261,3.032,3.077
Cl,2.987,0.690,0.226
Tl,3.884,0.935,2.910
Tl,0.471,-0.564,-0.211

Neighbours:
Cl: 3 with 2 Tl
Tl: 3 with 2 Cl

Isomer C (Å):
Cl 1.861 0.424 0.301
Cl -1.416 -1.993 0.773
Tl -2.346 -1.108 3.190
Cl -0.807 1.143 3.356
Tl 0.857 -1.892 -0.747
Tl 1.141 2.473 1.971

Neighbours:
Cl: 3 with 2 Tl
Tl: 3 with 2 Cl